**Tautomers, computed (gas phase, 298.15 K, ±0.6 kcal/mol)**

tautomer A: tautomer B, ΔH (A to B) (kcal/mol), ΔG (A to B) (kcal/mol)
- CC(=O)ON1CCN(S(C)(=O)=O)CC1: C=C(O)ON1CCN(S(C)(=O)=O)CC1, 23.6, 24.4